Bond dissociation enthalpy by substituent (calculated, gas phase, 298.15 K, from a machine-learned potential, ±2 kJ/mol):

substituent: molecule, product, bond dissociation enthalpy (kJ/mol)
ethynyl: C#CCCC(C)P(=O)(O)O, C#C[CH2] + [CH2]C(C)P(=O)(O)O, 328.0
mercapto: CC(CCS)P(=O)(O)O, [CH2]C(C)P(=O)(O)O + [CH2]S, 346.8
cyano: CC(CCC#N)P(=O)(O)O, [CH2]C(C)P(=O)(O)O + [CH2]C#N, 349.2
chloro: CC(CCCl)P(=O)(O)O, [CH2]C(C)P(=O)(O)O + [CH2]Cl, 368.3
tert-butyl: CC(CCC(C)(C)C)P(=O)(O)O, [CH2]C(C)P(=O)(O)O + [CH2]C(C)(C)C, 368.8
H: CCC(C)P(=O)(O)O, [CH3] + [CH2]C(C)P(=O)(O)O, 371.1
dimethylamino: CC(CCN(C)C)P(=O)(O)O, [CH2]C(C)P(=O)(O)O + [CH2]N(C)C, 371.4